Relaxed molecules, calculated positions (Å). Atoms in the order of the SMILES, hydrogens last

CCC/C(=N\CB(O)O)OC:

Bonds of each atom but hydrogen, with their lengths:
C1: C2 1.522, H12 1.092, H13 1.088, H14 1.091
C2: C1 1.522, C3 1.532, H15 1.090, H16 1.091
C3: C2 1.532, C4 1.502, H17 1.088, H18 1.089
C4: C3 1.502, N5 1.268, O10 1.353
N5: C4 1.268, C6 1.457
C6: N5 1.457, B7 1.581, H19 1.092, H20 1.094
B7: C6 1.581, O8 1.359, O9 1.360
O8: B7 1.359, H21 0.965
O9: B7 1.360, H22 0.960
O10: C4 1.353, C11 1.423
C11: O10 1.423, H23 1.084, H24 1.087, H25 1.089

Angles: C1–C2–C3 113°, C2–C3–C4 112°, C3–C4–N5 130°, C3–C4–O10 109°, N5–C4–O10 120°, C4–N5–C6 122°, N5–C6–B7 109°, C6–B7–O8 120°, C6–B7–O9 120°, O8–B7–O9 120°, C4–O10–C11 116°

C4=N5 E: O10 and C6 on opposite sides

atom,x (Å),y (Å),z (Å)
C1,1.827,1.324,-0.204
C2,0.788,2.143,0.548
C3,-0.189,1.281,1.354
C4,-1.017,0.402,0.460
N5,-0.906,-0.832,0.190
C6,0.163,-1.643,0.759
B7,0.924,-2.391,-0.408
O8,0.433,-2.358,-1.675
O9,2.066,-3.077,-0.132
O10,-1.988,1.141,-0.124
C11,-2.835,0.454,-1.038
H12,1.354,0.645,-0.916
H13,2.503,1.969,-0.762
H14,2.427,0.723,0.481
H15,0.219,2.756,-0.151
H16,1.287,2.828,1.235
H17,0.354,0.677,2.078
H18,-0.876,1.924,1.903
H19,0.869,-1.095,1.386
H20,-0.292,-2.405,1.399
H21,-0.381,-1.840,-1.665
H22,2.421,-3.507,-0.913
H23,-3.560,1.189,-1.369
H24,-3.328,-0.384,-0.551
H25,-2.264,0.080,-1.887

O[C@@H](CBr)[C@H](O)OC(F)(F)F:

Bonds of each atom but hydrogen, with their lengths:
O1: C2 1.404, H12 0.961
C2: O1 1.404, C3 1.509, C5 1.517, H13 1.097
C3: C2 1.509, Br4 1.942, H14 1.084, H15 1.085
Br4: C3 1.942
C5: C2 1.517, O6 1.379, O7 1.448, H16 1.090
O6: C5 1.379, H17 0.961
O7: C5 1.448, C8 1.339
C8: O7 1.339, F9 1.317, F10 1.336, F11 1.345
F9: C8 1.317
F10: C8 1.336
F11: C8 1.345

Angles: O1–C2–C3 109°, O1–C2–C5 111°, C3–C2–C5 112°, C2–C3–Br4 113°, C2–C5–O6 108°, C2–C5–O7 105°, O6–C5–O7 111°, C5–O7–C8 115°, O7–C8–F9 109°, O7–C8–F10 113°, O7–C8–F11 112°, F9–C8–F10 108°, F9–C8–F11 108°, F10–C8–F11 106°

C2 [C@@H]: H13, C3, C5 clockwise seen from O1
C5 [C@H]: H16, O6, O7 anticlockwise seen from C2

atom,x (Å),y (Å),z (Å)
O1,0.240,0.927,-1.762
C2,-0.403,1.021,-0.517
C3,-1.887,1.166,-0.749
Br4,-2.683,-0.400,-1.578
C5,-0.068,-0.172,0.358
O6,-0.695,-0.004,1.575
O7,1.372,-0.129,0.505
C8,1.962,-1.315,0.702
F9,3.226,-1.116,1.012
F10,1.909,-2.099,-0.378
F11,1.384,-2.008,1.699
H12,1.183,0.839,-1.600
H13,-0.083,1.915,0.032
H14,-2.409,1.314,0.189
H15,-2.073,1.991,-1.429
H16,-0.334,-1.107,-0.135
H17,-0.643,-0.823,2.075

CC(C)[C@H]1COC(=O)[C@H]1CC#N:

Bonds of each atom but hydrogen, with their lengths:
C1: C2 1.527, H13 1.091, H14 1.090, H15 1.091
C2: C1 1.527, C3 1.525, C4 1.535, H16 1.095
C3: C2 1.525, H17 1.091, H18 1.090, H19 1.089
C4: C2 1.535, C5 1.532, C9 1.533, H20 1.091
C5: C4 1.532, O6 1.442, H21 1.091, H22 1.086
O6: C5 1.442, C7 1.348
C7: O6 1.348, O8 1.196, C9 1.517
O8: C7 1.196
C9: C4 1.533, C7 1.517, C10 1.522, H23 1.095
C10: C9 1.522, C11 1.461, H24 1.090, H25 1.089
C11: C10 1.461, N12 1.156
N12: C11 1.156

Angles: C1–C2–C3 110°, C1–C2–C4 114°, C3–C2–C4 110°, C2–C4–C5 114°, C2–C4–C9 115°, C5–C4–C9 100°, C4–C5–O6 106°, C5–O6–C7 110°, O6–C7–O8 123°, O6–C7–C9 109°, O8–C7–C9 128°, C4–C9–C7 103°, C4–C9–C10 119°, C7–C9–C10 112°, C9–C10–C11 111°, C10–C11–N12 178°

atom,x (Å),y (Å),z (Å)
C1,-0.463,-1.792,-0.325
C2,-0.906,-0.349,-0.559
C3,-2.428,-0.254,-0.522
C4,-0.291,0.662,0.418
C5,-0.439,0.262,1.889
O6,0.742,-0.495,2.224
C7,1.723,-0.241,1.335
O8,2.793,-0.775,1.367
C9,1.234,0.797,0.343
C10,1.920,0.658,-1.009
C11,1.475,1.701,-1.931
N12,1.085,2.531,-2.635
H13,-0.913,-2.441,-1.077
H14,-0.782,-2.151,0.654
H15,0.618,-1.924,-0.382
H16,-0.591,-0.051,-1.564
H17,-2.820,-0.547,0.453
H18,-2.765,0.761,-0.732
H19,-2.870,-0.917,-1.264
H20,-0.767,1.628,0.245
H21,-0.482,1.133,2.544
H22,-1.294,-0.377,2.089
H23,1.510,1.766,0.772
H24,2.999,0.728,-0.874
H25,1.714,-0.313,-1.456

N#CC[C@](N)(C#N)CC(N)=O:

Bonds of each atom but hydrogen, with their lengths:
N1: C2 1.155
C2: N1 1.155, C3 1.462
C3: C2 1.462, C4 1.541, H12 1.090, H13 1.089
C4: C3 1.541, N5 1.451, C6 1.487, C8 1.534
N5: C4 1.451, H14 1.015, H15 1.011
C6: C4 1.487, N7 1.157
N7: C6 1.157
C8: C4 1.534, C9 1.518, H16 1.091, H17 1.088
C9: C8 1.518, N10 1.353, O11 1.219
N10: C9 1.353, H18 1.004, H19 1.001
O11: C9 1.219

Angles: N1–C2–C3 177°, C2–C3–C4 113°, C3–C4–N5 107°, C3–C4–C6 109°, C3–C4–C8 110°, N5–C4–C6 113°, N5–C4–C8 110°, C6–C4–C8 109°, C4–C6–N7 179°, C4–C8–C9 112°, C8–C9–N10 116°, C8–C9–O11 122°, N10–C9–O11 123°

atom,x (Å),y (Å),z (Å)
N1,3.068,-1.293,0.926
C2,2.520,-0.736,0.075
C3,1.772,-0.059,-0.983
C4,0.381,0.419,-0.522
N5,-0.263,1.028,-1.671
C6,0.555,1.366,0.611
N7,0.678,2.117,1.483
C8,-0.452,-0.776,-0.041
C9,-1.778,-0.335,0.551
N10,-2.049,-0.800,1.792
O11,-2.550,0.377,-0.068
H12,2.348,0.794,-1.342
H13,1.622,-0.741,-1.818
H14,-1.245,1.174,-1.458
H15,0.157,1.923,-1.884
H16,-0.664,-1.393,-0.915
H17,0.126,-1.360,0.672
H18,-2.877,-0.460,2.246
H19,-1.343,-1.244,2.346